Calculated conformers (gas phase, atoms numbered as in the SMILES, hydrogens last, ±0.4 kJ/mol)

NCC=C=CCC(=O)O:

conformer,shape,relative energy (kJ/mol)
1,H10-N1-C2-C3 -58°; N1-C2-C3-C4 -1°; C4-C5-C6-C7 -125°; C5-C6-C7-O8 -4°; C6-C7-O9-H18 179°,0.0
2,H10-N1-C2-C3 175°; N1-C2-C3-C4 123°; C4-C5-C6-C7 131°; C5-C6-C7-O8 13°; C6-C7-O9-H18 -178°,3.0
3,H10-N1-C2-C3 -55°; N1-C2-C3-C4 119°; C4-C5-C6-C7 131°; C5-C6-C7-O8 15°; C6-C7-O9-H18 -178°,3.1
4,H10-N1-C2-C3 66°; N1-C2-C3-C4 -125°; C4-C5-C6-C7 -117°; C5-C6-C7-O8 122°; C6-C7-O9-H18 179°,5.1
5,H10-N1-C2-C3 176°; N1-C2-C3-C4 103°; C4-C5-C6-C7 76°; C5-C6-C7-O8 -80°; C6-C7-O9-H18 -177°,6.5

C=C(CO/C=C/C(F)F)c1cccs1:

conformer,shape,relative energy (kJ/mol)
1,C1-C2-C3-O4 -134°; C2-C3-O4-C5 72°; C3-O4-C5-C6 2°; C5-C6-C7-F8 122°; C1-C2-C10-C11 32°,0.0
2,C1-C2-C3-O4 6°; C2-C3-O4-C5 81°; C3-O4-C5-C6 -7°; C5-C6-C7-F8 119°; C1-C2-C10-C11 -32°,0.1
3,C1-C2-C3-O4 2°; C2-C3-O4-C5 -179°; C3-O4-C5-C6 -1°; C5-C6-C7-F8 -5°; C1-C2-C10-C11 29°,2.1
4,C1-C2-C3-O4 11°; C2-C3-O4-C5 81°; C3-O4-C5-C6 -6°; C5-C6-C7-F8 -122°; C1-C2-C10-C11 30°,2.9
5,C1-C2-C3-O4 -118°; C2-C3-O4-C5 -176°; C3-O4-C5-C6 0°; C5-C6-C7-F8 123°; C1-C2-C10-C11 28°,3.1

C=C(CO/C=C\C(F)F)c1cccs1:

conformer,shape,relative energy (kJ/mol)
1,C1-C2-C3-O4 122°; C2-C3-O4-C5 -65°; C3-O4-C5-C6 153°; C5-C6-C7-F8 -131°; C1-C2-C10-C11 174°,0.0
2,C1-C2-C3-O4 125°; C2-C3-O4-C5 -66°; C3-O4-C5-C6 138°; C5-C6-C7-F8 112°; C1-C2-C10-C11 -38°,3.8
3,C1-C2-C3-O4 -126°; C2-C3-O4-C5 65°; C3-O4-C5-C6 -152°; C5-C6-C7-F8 -111°; C1-C2-C10-C11 23°,4.1
4,C1-C2-C3-O4 117°; C2-C3-O4-C5 172°; C3-O4-C5-C6 -165°; C5-C6-C7-F8 120°; C1-C2-C10-C11 -178°,4.2
5,C1-C2-C3-O4 6°; C2-C3-O4-C5 78°; C3-O4-C5-C6 -174°; C5-C6-C7-F8 118°; C1-C2-C10-C11 30°,4.4

CC(=O)Oc1ccc2cccc(O)c2c1:

conformer,shape,relative energy (kJ/mol)
1,C1-C2-O4-C5 180°; C2-O4-C5-C6 62°; C11-C12-O13-H24 -1°,0.0
2,C1-C2-O4-C5 -179°; C2-O4-C5-C6 137°; C11-C12-O13-H24 -166°,5.9
3,C1-C2-O4-C5 -178°; C2-O4-C5-C6 62°; C11-C12-O13-H24 -179°,6.4
4,C1-C2-O4-C5 3°; C2-O4-C5-C6 -97°; C11-C12-O13-H24 -1°,15.7
5,C1-C2-O4-C5 -2°; C2-O4-C5-C6 -86°; C11-C12-O13-H24 -171°,22.8